# Conformers of O=C(O)[C@@H]1CC[C@H]1CCl, computed (isolated molecules, atoms numbered as in the SMILES, hydrogens last, machine-learned potential, ±0.4 kJ/mol)

| conformer | shape | energy above the lowest (kJ/mol) |
| --- | --- | --- |
| 1 | O1-C2-O3-H10 0°; O1-C2-C4-C5 107°; C6-C7-C8-Cl9 54° | 0.00 |
| 2 | O1-C2-O3-H10 0°; O1-C2-C4-C5 -6°; C6-C7-C8-Cl9 52° | 0.72 |
| 3 | O1-C2-O3-H10 0°; O1-C2-C4-C5 2°; C6-C7-C8-Cl9 -69° | 1.77 |
| 4 | O1-C2-O3-H10 -1°; O1-C2-C4-C5 101°; C6-C7-C8-Cl9 -66° | 2.64 |
| 5 | O1-C2-O3-H10 -1°; O1-C2-C4-C5 -114°; C6-C7-C8-Cl9 170° | 5.08 |